**Reaction enthalpies from bond strengths, computed (gas phase, 298.15 K, bond dissociation enthalpies in kcal/mol, machine-learned potential, ±0.5 kcal/mol)**

Nc1nnc(C(=O)O)s1 + F -> NF + O=C(O)c1nncs1; broken N-C in Nc1nnc(C(=O)O)s1 110.3, F-H in F 136.3; formed N-F in NF 69.7, C-H in O=C(O)c1nncs1 115.0; ΔH 246.6 - 184.7 = 61.9 kcal/mol

Nc1nncc(F)n1 + Cl -> Fc1cnnc(Cl)n1 + N; broken C-N in Nc1nncc(F)n1 113.9, Cl-H in Cl 103.0; formed C-Cl in Fc1cnnc(Cl)n1 93.4, N-H in N 107.2; ΔH 216.9 - 200.6 = 16.3 kcal/mol

Nc1nncnc1O + CCl -> CN + Oc1ncnnc1Cl; broken N-C in Nc1nncnc1O 107.5, C-Cl in CCl 83.6; formed N-C in CN 84.2, C-Cl in Oc1ncnnc1Cl 91.1; ΔH 191.1 - 175.3 = 15.8 kcal/mol